Computed conformers of N#CC/C=N/CC(F)(F)F (isolated molecules, atoms numbered as in the SMILES, hydrogens last, machine-learned potential, ±0.4 kJ/mol)

conformer,shape,energy above the lowest (kJ/mol)
1,C2-C3-C4-N5 -130°; C4-N5-C6-C7 121°; N5-C6-C7-F8 -179°,0.00
2,C2-C3-C4-N5 133°; C4-N5-C6-C7 126°; N5-C6-C7-F8 -60°,1.32